Bond lengths and angles, computed (gas phase, atoms numbered as in the SMILES, hydrogens last)

CC(C)c1ccc([SiH3])cc1

bond	length (Å)
C1-C2	1.528
C2-C3	1.528
C2-C4	1.510
C4:C5	1.393
C5:C6	1.391
C6:C7	1.398
C7-Si8	1.860
C7:C9	1.401
C9:C10	1.388
C10:C4	1.397

angle	value (degrees)
C1-C2-C3	110.7
C1-C2-C4	111.4
C3-C2-C4	111.3
C2-C4-C5	120.8
C2-C4-C10	121.1
C5-C4-C10	118.1
C4-C5-C6	121.0
C5-C6-C7	121.1
C6-C7-Si8	121.1
C6-C7-C9	117.6
Si8-C7-C9	121.3
C7-C9-C10	121.3
C9-C10-C4	120.9

COCCSSCc1ccccc1

bond	length (Å)
C1-O2	1.409
O2-C3	1.411
C3-C4	1.510
C4-S5	1.814
S5-S6	2.032
S6-C7	1.830
C7-C8	1.495
C8:C9	1.396
C9:C10	1.388
C10:C11	1.393
C11:C12	1.389
C12:C13	1.392
C13:C8	1.393

angle	value (degrees)
C1-O2-C3	111.3
O2-C3-C4	107.8
C3-C4-S5	112.0
C4-S5-S6	103.9
S5-S6-C7	103.0
S6-C7-C8	112.9
C7-C8-C9	120.6
C7-C8-C13	120.3
C9-C8-C13	119.1
C8-C9-C10	120.6
C9-C10-C11	120.1
C10-C11-C12	119.7
C11-C12-C13	120.1
C12-C13-C8	120.5

CS(=O)(=O)CC(=S)OCO

bond	length (Å)
C1-S2	1.763
S2=O3	1.431
S2=O4	1.431
S2-C5	1.800
C5-C6	1.498
C6=S7	1.639
C6-O8	1.318
O8-C9	1.452
C9-O10	1.372

angle	value (degrees)
C1-S2-O3	108.5
C1-S2-O4	108.3
C1-S2-C5	104.3
O3-S2-O4	120.7
O3-S2-C5	108.0
O4-S2-C5	105.9
S2-C5-C6	112.1
C5-C6-S7	123.1
C5-C6-O8	110.2
S7-C6-O8	126.6
C6-O8-C9	117.7
O8-C9-O10	112.3